Deprotonation enthalpies of CC(=O)OCCC(C)C1CC1, calculated (isolated molecules, 298.15 K, ±0.5 kcal/mol)

ion formed: atom | deprotonation enthalpy (kcal/mol)
[CH2-]C(=O)OCCC(C)C1CC1: C | 370.2